# Computed geometry (gas phase, Å, at the energy minimum)

26
C8H13N3O2
C -0.325 0.115 -0.353
H -1.028 1.527 -1.647
N -0.700 1.475 -0.691
N 1.996 -0.402 -0.606
H 2.254 0.469 2.665
C -0.559 -2.197 -0.718
H 2.218 -1.363 -0.374
C -1.634 2.104 0.222
H 3.605 0.102 1.582
H -1.882 -1.067 0.618
H -1.667 3.173 0.022
C 1.722 0.342 0.602
O 0.329 0.113 0.894
H -2.136 -0.786 -1.116
C 0.740 -0.418 -1.357
H -1.126 -3.011 -1.158
C 2.551 -0.086 1.779
H 1.844 1.408 0.394
O 0.347 -1.717 -1.720
H 2.405 -1.149 1.969
H 0.816 0.180 -2.263
N -4.096 1.181 0.063
H -1.263 1.967 1.236
H -0.006 -2.569 0.149
C -1.389 -0.981 -0.347
C -3.019 1.591 0.155
SMILES: C[C@H]1N[C@H]2OCC[C@@]2(NCC#N)O1

26
C8H13N3O2
C -0.712 0.925 2.011
C 2.182 0.075 -0.252
H 2.901 0.354 -2.304
H 2.743 0.962 0.040
N 0.646 0.847 1.489
C 0.067 1.003 -0.938
H -2.537 -1.422 0.422
H -1.584 0.480 -2.015
H 1.239 0.358 2.148
N -1.178 0.310 -1.105
H -1.789 -2.910 -0.200
N -0.697 2.097 4.355
H -0.411 -1.563 -1.757
H -1.188 -0.052 2.126
H -2.810 -1.925 -1.254
C 0.741 0.220 0.204
C 2.022 0.017 -1.760
O 0.082 -1.058 0.173
C -2.080 -1.891 -0.447
C -0.704 1.594 3.314
O 0.956 0.924 -2.051
H 1.765 -0.992 -2.092
H -0.095 2.056 -0.722
H 2.644 -0.815 0.171
C -0.875 -1.098 -0.877
H -1.328 1.503 1.323
SMILES: C[C@H]1N[C@@H]2OCC[C@]2(NCC#N)O1

28
C7H14BrClN2O2S
H 1.490 -1.668 0.739
H -0.103 -1.660 -2.444
H -2.637 -1.616 2.631
H -0.432 2.041 1.188
O -2.611 0.793 2.027
H 3.268 -0.793 -0.402
H -1.126 1.837 -0.406
C -0.587 -0.003 0.606
Br 2.432 0.920 1.962
H 0.011 0.082 -2.230
H 3.105 1.563 -0.304
H -1.527 -0.720 -1.961
N -2.422 -1.663 1.645
C 2.225 1.015 0.023
Cl 1.300 3.563 -0.132
N 1.313 -1.383 -0.215
H 0.933 1.713 -1.466
C -0.345 1.474 0.263
C 0.999 1.812 -0.384
H -0.617 -2.007 -0.093
H -3.080 -2.232 1.134
O -3.083 -0.170 -0.221
C -0.452 -0.823 -1.842
H 2.217 -0.234 -1.687
C 2.280 -0.383 -0.606
S -2.327 -0.152 0.994
C -0.109 -1.087 -0.384
H -0.114 -0.220 1.566
SMILES: C[C@H]1NC[C@H](Br)[C@H](Cl)C[C@H]1S(N)(=O)=O

21
C5H10BN3O2
C -0.857 -0.359 0.094
N 0.877 0.827 1.236
H -0.195 0.789 -1.485
H 2.807 2.142 -0.216
B -1.322 -1.860 -0.194
C 1.934 1.807 -0.772
H -0.752 -0.036 2.284
H 2.239 1.583 -1.793
C -0.088 -0.237 1.450
O -0.664 -2.558 -1.144
H -2.493 -3.312 0.329
O -2.306 -2.400 0.564
H 2.078 -0.213 -0.069
H 1.204 2.619 -0.799
N -2.821 1.376 0.083
N 0.177 0.053 -0.898
H 0.395 1.720 1.267
H -0.029 -1.952 -1.556
H 0.451 -1.166 1.642
C -1.970 0.592 0.097
C 1.336 0.586 -0.122
SMILES: C[C@H]1NC[C@](C#N)(B(O)O)N1

47
C18H25N2OP
H 4.743 1.955 1.078
C -0.406 0.962 0.997
N 2.510 0.869 0.061
C 0.597 2.900 -0.255
C -0.467 -2.708 0.927
H -1.849 1.471 2.523
C 0.501 -3.736 1.025
C -2.187 -4.421 0.633
H 2.363 0.379 0.935
H -3.810 -2.225 0.514
H -0.701 3.478 -2.773
H 1.657 0.971 -1.826
H -2.190 2.224 0.962
H -1.776 -0.360 -3.233
H -1.283 2.245 -3.884
H 3.466 1.993 2.307
C -1.023 -0.261 -2.452
H 0.469 0.910 1.646
C 1.366 0.654 -0.820
C 0.125 -5.051 0.926
C -2.326 -0.707 0.754
H -1.510 -6.440 0.652
C 3.816 2.439 1.376
C -1.231 -5.399 0.727
H 1.532 -3.448 1.177
C -0.636 2.421 -3.023
H 1.167 -0.414 -0.851
H 3.105 2.697 -0.647
C 0.116 1.449 -0.394
H -0.875 2.828 1.976
H 0.869 -5.832 1.000
H -3.019 0.118 0.691
P -1.280 1.377 -1.649
C 2.773 2.261 0.304
H -1.172 -1.071 -1.739
C -1.825 -3.056 0.731
O 1.618 2.999 0.721
C -2.761 -1.999 0.654
N -0.046 -1.414 1.026
C -1.393 1.931 1.646
H 3.997 3.496 1.549
H -3.227 -4.677 0.482
H -0.202 3.576 0.046
H 0.388 2.179 -3.309
H 0.991 3.246 -1.217
H -0.037 -0.361 -2.905
C -0.939 -0.449 0.930
SMILES: C[C@H]1NC[C@]([C@@H](C)c2ccc3ccccc3n2)(P(C)C)CO1

47
C18H25N2OP
O 2.185 0.097 1.902
C -1.747 -1.696 -1.476
H 1.452 1.187 -5.714
N 0.418 -0.693 -1.747
H -1.459 1.155 -1.250
H -1.139 -0.988 3.216
C -1.185 -0.697 -3.585
C -0.141 -0.375 1.357
H 2.118 2.272 3.515
C -0.124 -0.857 2.835
C 0.076 -0.375 -3.027
H -2.751 2.307 2.280
N 0.613 0.035 3.716
H 3.669 1.438 3.630
H -0.828 -2.318 0.822
C 1.996 0.136 3.326
C 2.619 1.385 3.907
H 1.983 0.545 -3.378
H -2.366 2.333 -0.308
C -0.464 -1.320 -0.996
C 1.059 0.565 1.179
C -1.861 1.699 2.447
C 1.284 -2.336 0.441
H -0.999 2.368 2.470
H 0.189 0.953 3.725
H 2.520 -0.754 3.683
C 1.026 0.312 -3.822
H -3.076 -1.655 -3.151
C -0.073 -1.628 0.433
C -2.103 -1.385 -2.759
H 2.050 -1.703 0.002
H 1.359 0.609 0.135
H 1.600 -2.604 1.446
C -1.509 1.659 -0.288
H -0.760 0.626 -6.687
H 0.357 -1.834 2.893
C -0.537 0.341 -5.669
H 2.531 1.383 4.992
H -2.429 -2.210 -0.815
H -0.606 2.254 -0.150
H 0.804 1.582 1.497
H -2.438 -0.576 -5.337
H 1.216 -3.248 -0.152
C -1.471 -0.326 -4.920
C 0.723 0.661 -5.113
P -1.803 0.462 1.081
H -1.978 1.214 3.415
SMILES: C[C@H]1NC[C@@]([C@H](C)c2ccc3ccccc3n2)(P(C)C)CO1